Enthalpies of isomers (calculated, gas phase, 298.15 K)

C10H12ClNO (±0.2 kcal/mol):

isomer: relative enthalpy (kcal/mol)
C/N=C(/CO)Cc1ccc(Cl)cc1: 0.0
C/N=C(\CO)Cc1ccc(Cl)cc1: 3.2

C7H14N6O3Si (±0.7 kcal/mol):

C[Si](C)(C)COC(=O)n1nnnc1/C(N)=N/O: 0.0
CNc1nnnc([N+](=O)[O-])c1N(O)[Si](C)(C)C: 69.1